# Reaction energies, calculated (isolated molecules, 298.15 K, machine-learned potential, ±1 kcal/mol)

reaction	heat of reaction (kcal/mol)
C=CON(c1nc(Cl)c(C(F)(F)F)s1)C(N)(N)CCO + methane, C = C=CON(c1nc(Cl)c(C(F)(F)F)s1)C(C)(N)N + ethanol, CCO	6.2
C=CON(c1nc(Cl)c(C(F)(F)F)s1)C(N)(N)CCO + chlorine, ClCl = C=CON(c1nc(Cl)c(C(F)(F)F)s1)C(N)(N)C(Cl)CO + hydrogen chloride, Cl	-29.2
C=CON(c1nc(Cl)c(C(F)(F)F)s1)C(N)(N)CCO = C=CON(c1nc(Cl)c(C(F)(F)F)s1)C(N)(N)CC=O + hydrogen, [H][H]	20.0
C=CON(c1nc(Cl)c(C(F)(F)F)s1)C(N)(N)CCO + hydrogen, [H][H] = CCON(c1nc(Cl)c(C(F)(F)F)s1)C(N)(N)CCO	-29.3
C#CCOc1cccc(C)c1 + chlorine, ClCl = C#CCOc1cc(C)ccc1Cl + hydrogen chloride, Cl	-26.8
C#CCOc1cccc(C)c1 + hydrogen, [H][H] = C=CCOc1cccc(C)c1	-42.8
C#CCOc1cccc(C)c1 + chlorine, ClCl = C#CC(Cl)Oc1cccc(C)c1 + hydrogen chloride, Cl	-27.9
C#CCOc1cccc(C)c1 + chlorine, ClCl = C#CCOc1cccc(C)c1Cl + hydrogen chloride, Cl	-27.6
C#CC(C(=O)COC#N)C(=O)c1ncc(N(C=C)NC(F)(F)F)[nH]1 + methylamine, CN = C#CC(C(=O)COC#N)C(=NC)c1ncc(N(C=C)NC(F)(F)F)[nH]1 + water, O	1.5
C#CC(C(=O)COC#N)C(=O)c1ncc(N(C=C)NC(F)(F)F)[nH]1 + bromine, BrBr = C#CC(C(=O)COC#N)C(=O)c1ncc(N(NC(F)(F)F)C(Br)CBr)[nH]1	-25.5
C#CC(C(=O)COC#N)C(=O)c1ncc(N(C=C)NC(F)(F)F)[nH]1 + hydrogen bromide, Br = C#CC(C(=O)COC#N)C(=O)c1ncc(N(CCBr)NC(F)(F)F)[nH]1	-11.3
FC(F)Nc1cc(Cl)cc(C#CC2Oc3nn[nH]c32)c1 + chlorine, ClCl = FC(F)Nc1cc(C#CC2Oc3nn[nH]c32)cc(Cl)c1Cl + hydrogen chloride, Cl	-27.4
FC(F)Nc1cc(Cl)cc(C#CC2Oc3nn[nH]c32)c1 + methane, C = C#Cc1cc(Cl)cc(NC(F)F)c1 + CC1Oc2nn[nH]c21	0.3
FC(F)Nc1cc(Cl)cc(C#CC2Oc3nn[nH]c32)c1 + chlorine, ClCl = FC(F)Nc1cc(Cl)cc(C#CC2Oc3nn[nH]c32)c1Cl + hydrogen chloride, Cl	-28.2
FC(F)Nc1cc(Cl)cc(C#CC2Oc3nn[nH]c32)c1 + chlorine, ClCl = FC(F)Nc1cc(Cl)cc(C#CC2(Cl)Oc3nn[nH]c32)c1 + hydrogen chloride, Cl	-26.3
CC(C)(C)N1CCC(c2ccccc2)C1 + chlorine, ClCl = CC(C)(C)N1CCC(c2ccccc2Cl)C1 + hydrogen chloride, Cl	-29.5
CC(C)(C)N1CCC(c2ccccc2)C1 + nitric acid, O[N+](=O)[O-] = CC(C)(C)N1CCC(c2ccc([N+](=O)[O-])cc2)C1 + water, O	-31.7
CC(C)(C)N1CCC(c2ccccc2)C1 + nitric acid, O[N+](=O)[O-] = CC(C)(C)N1CCC(c2ccccc2[N+](=O)[O-])C1 + water, O	-28.7
CC(C)(C)N1CCC(c2ccccc2)C1 + chlorine, ClCl = CC(C)(C)N1CC(Cl)C(c2ccccc2)C1 + hydrogen chloride, Cl	-31.0
CC(=O)Nc1ncc([N+](=O)[O-])cn1 + water, O = acetic acid, CC(=O)O + Nc1ncc([N+](=O)[O-])cn1	-5.0
CC(=O)Nc1ncc([N+](=O)[O-])cn1 + chlorine, ClCl = O=C(CCl)Nc1ncc([N+](=O)[O-])cn1 + hydrogen chloride, Cl	-23.2
CC(=O)Nc1ncc([N+](=O)[O-])cn1 + 3 hydrogen, [H][H] = CC(=O)Nc1ncc(N)cn1 + 2 water, O	-110.7
CC(=O)Nc1ncc([N+](=O)[O-])cn1 + methane, C = ethane, CC + O=CNc1ncc([N+](=O)[O-])cn1	7.3